Conformers (calculated, gas phase, atoms numbered as in the SMILES, hydrogens last, ±0.4 kJ/mol)

**COC(=O)[C@@H](Cl)Cc1ccc([N+](=O)[O-])cc1**

| conformer | shape | ΔE (kJ/mol) |
| --- | --- | --- |
| 1 | C1-O2-C3-O4 2°; O2-C3-C5-Cl6 91°; C3-C5-C7-C8 68°; C5-C7-C8-C9 82°; C10-C11-N12-O13 -179° | 0.0 |
| 2 | C1-O2-C3-O4 2°; O2-C3-C5-Cl6 94°; C3-C5-C7-C8 68°; C5-C7-C8-C9 -95°; C10-C11-N12-O13 0° | 0.1 |
| 3 | C1-O2-C3-O4 -1°; O2-C3-C5-Cl6 -72°; C3-C5-C7-C8 59°; C5-C7-C8-C9 80°; C10-C11-N12-O13 0° | 4.2 |
| 4 | C1-O2-C3-O4 1°; O2-C3-C5-Cl6 -11°; C3-C5-C7-C8 -59°; C5-C7-C8-C9 -90°; C10-C11-N12-O13 179° | 4.6 |

**COC(=O)C[C@@H](Cl)C(=O)OC**

| conformer | shape | ΔE (kJ/mol) |
| --- | --- | --- |
| 1 | C1-O2-C3-O4 0°; O2-C3-C5-C6 170°; C3-C5-C6-Cl7 176°; C5-C6-C8-O9 -21°; C6-C8-O10-C11 178° | 0.0 |
| 2 | C1-O2-C3-O4 0°; O2-C3-C5-C6 178°; C3-C5-C6-Cl7 -180°; C5-C6-C8-O9 151°; C6-C8-O10-C11 -180° | 5.6 |
| 3 | C1-O2-C3-O4 0°; O2-C3-C5-C6 -149°; C3-C5-C6-Cl7 71°; C5-C6-C8-O9 -12°; C6-C8-O10-C11 178° | 5.7 |
| 4 | C1-O2-C3-O4 -2°; O2-C3-C5-C6 -17°; C3-C5-C6-Cl7 -180°; C5-C6-C8-O9 -19°; C6-C8-O10-C11 178° | 6.0 |
| 5 | C1-O2-C3-O4 -1°; O2-C3-C5-C6 161°; C3-C5-C6-Cl7 -68°; C5-C6-C8-O9 47°; C6-C8-O10-C11 178° | 7.8 |

**COC(=O)C[C@@H](Cl)[S@@](C)=O**

| conformer | shape | ΔE (kJ/mol) |
| --- | --- | --- |
| 1 | C1-O2-C3-O4 1°; O2-C3-C5-C6 -158°; C3-C5-C6-Cl7 78°; C5-C6-S8-C9 -60° | 0.0 |
| 2 | C1-O2-C3-O4 0°; O2-C3-C5-C6 42°; C3-C5-C6-Cl7 68°; C5-C6-S8-C9 -59° | 3.3 |
| 3 | C1-O2-C3-O4 -10°; O2-C3-C5-C6 -61°; C3-C5-C6-Cl7 -175°; C5-C6-S8-C9 -49° | 4.0 |
| 4 | C1-O2-C3-O4 0°; O2-C3-C5-C6 165°; C3-C5-C6-Cl7 165°; C5-C6-S8-C9 -180° | 4.0 |
| 5 | C1-O2-C3-O4 1°; O2-C3-C5-C6 -149°; C3-C5-C6-Cl7 71°; C5-C6-S8-C9 -175° | 4.1 |

**COC(=O)C[C@@H](Cl)SC**

| conformer | shape | ΔE (kJ/mol) |
| --- | --- | --- |
| 1 | C1-O2-C3-O4 1°; O2-C3-C5-C6 -149°; C3-C5-C6-Cl7 68°; C5-C6-S8-C9 174° | 0.0 |
| 2 | C1-O2-C3-O4 -3°; O2-C3-C5-C6 -60°; C3-C5-C6-Cl7 -178°; C5-C6-S8-C9 -53° | 1.0 |
| 3 | C1-O2-C3-O4 0°; O2-C3-C5-C6 146°; C3-C5-C6-Cl7 162°; C5-C6-S8-C9 168° | 1.4 |
| 4 | C1-O2-C3-O4 2°; O2-C3-C5-C6 120°; C3-C5-C6-Cl7 175°; C5-C6-S8-C9 -57° | 2.0 |
| 5 | C1-O2-C3-O4 0°; O2-C3-C5-C6 -147°; C3-C5-C6-Cl7 68°; C5-C6-S8-C9 -59° | 3.0 |

**COC(=O)C[C@@H](Cl)c1ccc(C(F)(F)F)cc1**

| conformer | shape | ΔE (kJ/mol) |
| --- | --- | --- |
| 1 | C1-O2-C3-O4 -1°; O2-C3-C5-C6 152°; C3-C5-C6-Cl7 170°; C5-C6-C8-C9 106°; C10-C11-C12-F13 -10° | 0.0 |
| 2 | C1-O2-C3-O4 0°; O2-C3-C5-C6 150°; C3-C5-C6-Cl7 171°; C5-C6-C8-C9 -72°; C10-C11-C12-F13 -151° | 0.1 |
| 3 | C1-O2-C3-O4 0°; O2-C3-C5-C6 -139°; C3-C5-C6-Cl7 66°; C5-C6-C8-C9 -65°; C10-C11-C12-F13 -80° | 2.3 |
| 4 | C1-O2-C3-O4 -2°; O2-C3-C5-C6 -49°; C3-C5-C6-Cl7 -179°; C5-C6-C8-C9 -62°; C10-C11-C12-F13 30° | 3.9 |